Conformers (calculated, isolated molecules, atoms numbered as in the SMILES, hydrogens last, ±0.4 kJ/mol):

FCC1=C[C@@H](Oc2ccccc2)C1

conformer: shape, energy above the lowest (kJ/mol)
- 1: F1-C2-C3-C4 2°; C4-C5-O6-C7 -79°; C5-O6-C7-C8 2°, 0.0
- 2: F1-C2-C3-C4 125°; C4-C5-O6-C7 173°; C5-O6-C7-C8 178°, 0.2
- 3: F1-C2-C3-C4 128°; C4-C5-O6-C7 -75°; C5-O6-C7-C8 178°, 1.7

COc1c(OC/C=N/O)cc(N(C)C)nc1CN

- 1: C1-O2-C3-C4 77°; C3-C4-O5-C6 179°; C4-O5-C6-C7 -74°; O5-C6-C7-N8 131°; C7-N8-O9-H25 180°, 0.0
- 2: C1-O2-C3-C4 -79°; C3-C4-O5-C6 -176°; C4-O5-C6-C7 175°; O5-C6-C7-N8 125°; C7-N8-O9-H25 179°, 2.7
- 3: C1-O2-C3-C4 81°; C3-C4-O5-C6 65°; C4-O5-C6-C7 75°; O5-C6-C7-N8 119°; C7-N8-O9-H25 180°, 9.3
- 4: C1-O2-C3-C4 76°; C3-C4-O5-C6 47°; C4-O5-C6-C7 147°; O5-C6-C7-N8 122°; C7-N8-O9-H25 180°, 14.6
- 5: C1-O2-C3-C4 -93°; C3-C4-O5-C6 -49°; C4-O5-C6-C7 120°; O5-C6-C7-N8 5°; C7-N8-O9-H25 -178°, 18.0

COc1c(OC/C=N\O)cc(N(C)C)nc1CN

- 1: C1-O2-C3-C4 81°; C3-C4-O5-C6 179°; C4-O5-C6-C7 -179°; O5-C6-C7-N8 -178°; C7-N8-O9-H25 179°, 0.0
- 2: C1-O2-C3-C4 -87°; C3-C4-O5-C6 -178°; C4-O5-C6-C7 73°; O5-C6-C7-N8 -141°; C7-N8-O9-H25 179°, 1.8
- 3: C1-O2-C3-C4 -86°; C3-C4-O5-C6 -46°; C4-O5-C6-C7 -158°; O5-C6-C7-N8 179°; C7-N8-O9-H25 180°, 8.9
- 4: C1-O2-C3-C4 -75°; C3-C4-O5-C6 -62°; C4-O5-C6-C7 -73°; O5-C6-C7-N8 -174°; C7-N8-O9-H25 180°, 10.4

COc1ccc(CSCOc2ccccc2)cc1

- 1: C1-O2-C3-C4 1°; C5-C6-C7-S8 -104°; C6-C7-S8-C9 50°; C7-S8-C9-O10 63°; S8-C9-O10-C11 -165°, 0.0
- 2: C1-O2-C3-C4 0°; C5-C6-C7-S8 -106°; C6-C7-S8-C9 48°; C7-S8-C9-O10 63°; S8-C9-O10-C11 -167°, 0.1
- 3: C1-O2-C3-C4 -176°; C5-C6-C7-S8 128°; C6-C7-S8-C9 -76°; C7-S8-C9-O10 54°; S8-C9-O10-C11 67°, 0.4
- 4: C1-O2-C3-C4 0°; C5-C6-C7-S8 77°; C6-C7-S8-C9 53°; C7-S8-C9-O10 63°; S8-C9-O10-C11 -168°, 1.5
- 5: C1-O2-C3-C4 -179°; C5-C6-C7-S8 102°; C6-C7-S8-C9 -54°; C7-S8-C9-O10 -64°; S8-C9-O10-C11 168°, 1.5